Calculated heats of reaction (isolated molecules, 298.15 K, ±4 kJ/mol)

reaction                                                                       ΔH (kJ/mol)
N#Cc1cccc2cc(C(F)(F)F)[nH]c12 + ClCl → N#Cc1c(Cl)ccc2cc(C(F)(F)F)[nH]c12 + Cl  -116
N#Cc1cccc2cc(C(F)(F)F)[nH]c12 + C → C#N + Cc1cccc2cc(C(F)(F)F)[nH]c12          34